Computed conformers (gas phase, atoms numbered as in the SMILES, hydrogens last, from a machine-learned potential, ±0.4 kJ/mol)

**N#C[C@@]1(C(=O)Oc2cnccn2)CC[C@](O)(NO)CS1**

| conformer | shape | relative energy (kJ/mol) |
| --- | --- | --- |
| 1 | C2-C3-C4-O5 126°; C3-C4-O6-C7 -174°; C4-O6-C7-C8 -110°; C14-C15-O16-H28 -171°; C14-C15-N17-O18 173°; C2 on C3 axial; C4 on C3 equatorial; O16 on C15 equatorial; N17 on C15 axial | 0.00 |
| 2 | C2-C3-C4-O5 130°; C3-C4-O6-C7 -175°; C4-O6-C7-C8 -108°; C14-C15-O16-H28 -69°; C14-C15-N17-O18 71°; C2 on C3 axial; C4 on C3 equatorial; O16 on C15 equatorial; N17 on C15 axial | 4.51 |
| 3 | C2-C3-C4-O5 141°; C3-C4-O6-C7 175°; C4-O6-C7-C8 115°; C14-C15-O16-H28 -64°; C14-C15-N17-O18 54°; C2 on C3 axial; C4 on C3 equatorial; O16 on C15 equatorial; N17 on C15 axial | 7.57 |
| 4 | C2-C3-C4-O5 -1°; C3-C4-O6-C7 173°; C4-O6-C7-C8 110°; C14-C15-O16-H28 -168°; C14-C15-N17-O18 38°; C2 on C3 axial; C4 on C3 equatorial; O16 on C15 equatorial; N17 on C15 axial | 8.75 |
| 5 | C2-C3-C4-O5 154°; C3-C4-O6-C7 -174°; C4-O6-C7-C8 -67°; C14-C15-O16-H28 -170°; C14-C15-N17-O18 174° | 14.01 |

**CC(C)(C)N(C(=O)C1CC1)[C@@H]1[C@H]2CC[C@@H](Cl)[C@]21[C@H](F)C(=O)CCO**

| conformer | shape | relative energy (kJ/mol) |
| --- | --- | --- |
| 1 | C1-C2-N5-C6 161°; C2-N5-C6-O7 19°; N5-C6-C8-C9 145°; C2-N5-C11-C12 -56°; C15-C17-C18-F19 46° | 0.00 |
| 2 | C1-C2-N5-C6 75°; C2-N5-C6-O7 -26°; N5-C6-C8-C9 -157°; C2-N5-C11-C12 150°; C15-C17-C18-F19 64° | 9.31 |
| 3 | C1-C2-N5-C6 165°; C2-N5-C6-O7 -169°; N5-C6-C8-C9 -132°; C2-N5-C11-C12 -69°; C15-C17-C18-F19 -59°; hydrogen bond O24-H···O21 2.19 Å | 10.51 |
| 4 | C1-C2-N5-C6 94°; C2-N5-C6-O7 143°; N5-C6-C8-C9 146°; C2-N5-C11-C12 154°; C15-C17-C18-F19 67° | 17.08 |
| 5 | C1-C2-N5-C6 44°; C2-N5-C6-O7 22°; N5-C6-C8-C9 -152°; C2-N5-C11-C12 -57°; C15-C17-C18-F19 46° | 29.34 |

**C[S@@](=O)N1CCCO1**

| conformer | shape | relative energy (kJ/mol) |
| --- | --- | --- |
| 1 | C1-S2-N4-C5 -176° | 0.00 |
| 2 | C1-S2-N4-C5 -169° | 14.07 |
| 3 | C1-S2-N4-C5 79° | 36.15 |

**C=C[C@@H](N)O/C=C\C=O**

| conformer | shape | relative energy (kJ/mol) |
| --- | --- | --- |
| 1 | C1-C2-C3-N4 19°; C2-C3-N4-H14 -177°; C2-C3-O5-C6 162°; C3-O5-C6-C7 167°; C6-C7-C8-O9 180° | 0.00 |
| 2 | C1-C2-C3-N4 -128°; C2-C3-N4-H14 61°; C2-C3-O5-C6 163°; C3-O5-C6-C7 168°; C6-C7-C8-O9 180° | 1.07 |
| 3 | C1-C2-C3-N4 14°; C2-C3-N4-H14 59°; C2-C3-O5-C6 -60°; C3-O5-C6-C7 -168°; C6-C7-C8-O9 180° | 1.48 |
| 4 | C1-C2-C3-N4 125°; C2-C3-N4-H14 177°; C2-C3-O5-C6 70°; C3-O5-C6-C7 179°; C6-C7-C8-O9 -180° | 1.72 |
| 5 | C1-C2-C3-N4 17°; C2-C3-N4-H14 -179°; C2-C3-O5-C6 78°; C3-O5-C6-C7 -170°; C6-C7-C8-O9 -180° | 2.00 |